**Computed vibrations (gas phase, harmonic)**

CC(C)(C)c1cnc(NNC(F)(F)F)c(B(O)O)c1, C10H15BF3N3O2:

Vibrational wavenumbers, cm⁻¹: 32, 39, 45, 53, 61, 91, 126, 132, 168, 205, 227, 247, 270, 286, 298, 315, 327, 333, 359, 362, 402, 412, 427, 443, 462, 476, 514, 536, 549, 566, 576, 597, 606, 656, 684, 686, 721, 778, 801, 823, 872, 921, 944, 951, 954, 956, 959, 962, 986, 1019, 1048, 1055, 1104, 1158, 1170, 1203, 1237, 1247, 1247, 1279, 1294, 1316, 1326, 1359, 1379, 1391, 1401, 1404, 1430, 1436, 1477, 1488, 1491, 1495, 1512, 1514, 1514, 1528, 1566, 1625, 1651, 3028, 3028, 3032, 3104, 3105, 3108, 3111, 3112, 3114, 3183, 3196, 3456, 3613, 3878, 3884
Zero-point energy: 697 kJ/mol
Entropy at 298.15 K (vibrations below 60 cm^-1 counted as 60): 586.1 J/(mol K)
Rotational constants (GHz): 0.537, 0.212, 0.164

CC(C)(C)c1cnc(OCc2ccncc2)[nH]1, C13H17N3O:

Vibrational wavenumbers, cm⁻¹: 16, 22, 37, 74, 100, 135, 148, 202, 226, 254, 275, 288, 298, 325, 337, 358, 361, 385, 442, 450, 459, 494, 542, 593, 633, 678, 682, 711, 731, 760, 814, 828, 842, 867, 894, 945, 957, 964, 975, 985, 1002, 1005, 1009, 1029, 1049, 1053, 1070, 1094, 1109, 1152, 1181, 1238, 1242, 1247, 1252, 1256, 1278, 1307, 1316, 1374, 1384, 1401, 1402, 1409, 1430, 1446, 1486, 1489, 1493, 1497, 1509, 1510, 1518, 1523, 1531, 1598, 1613, 1634, 1650, 3026, 3029, 3035, 3083, 3098, 3103, 3113, 3114, 3118, 3118, 3145, 3170, 3175, 3189, 3212, 3268, 3677
Zero-point energy: 751 kJ/mol
Entropy at 298.15 K (vibrations below 60 cm^-1 counted as 60): 529.3 J/(mol K)
Rotational constants (GHz): 1.094, 0.214, 0.205

CC(C)(C)c1cnc2c(ccc3nccnc32)n1, C14H14N4:

Vibrational wavenumbers, cm⁻¹: 31, 49, 104, 137, 139, 220, 228, 229, 257, 274, 302, 330, 335, 351, 410, 413, 426, 450, 465, 495, 555, 559, 567, 571, 584, 652, 687, 718, 777, 785, 847, 852, 860, 890, 908, 945, 952, 957, 966, 970, 992, 997, 1040, 1051, 1053, 1077, 1110, 1158, 1183, 1220, 1246, 1253, 1262, 1278, 1299, 1334, 1362, 1377, 1395, 1400, 1411, 1429, 1451, 1476, 1484, 1496, 1498, 1507, 1514, 1516, 1530, 1543, 1590, 1599, 1610, 1654, 3030, 3031, 3034, 3104, 3106, 3109, 3112, 3129, 3132, 3168, 3185, 3199, 3200, 3215
Zero-point energy: 678 kJ/mol
Entropy at 298.15 K (vibrations below 60 cm^-1 counted as 60): 496.5 J/(mol K)
Rotational constants (GHz): 1.239, 0.234, 0.206

CC(C)(C)c1cnc2ccc(C#N)cc2c1, C14H14N2:

Vibrational wavenumbers, cm⁻¹: 42, 74, 97, 108, 184, 192, 224, 238, 264, 270, 325, 329, 344, 382, 387, 405, 416, 476, 482, 505, 505, 558, 617, 636, 662, 671, 713, 789, 791, 844, 857, 894, 936, 948, 957, 962, 970, 974, 988, 991, 1047, 1054, 1120, 1149, 1173, 1210, 1246, 1252, 1265, 1279, 1310, 1370, 1382, 1403, 1405, 1413, 1433, 1454, 1467, 1488, 1491, 1495, 1512, 1514, 1527, 1537, 1609, 1648, 1670, 2280, 3030, 3032, 3035, 3108, 3109, 3110, 3115, 3116, 3118, 3160, 3190, 3193, 3203, 3218
Zero-point energy: 646 kJ/mol
Entropy at 298.15 K (vibrations below 60 cm^-1 counted as 60): 487.6 J/(mol K)
Rotational constants (GHz): 1.322, 0.274, 0.239